# Bond lengths and angles, computed (isolated molecules, atoms numbered as in the SMILES, hydrogens last)

## CC(C)N1COC[C@@H](C(C)(C)C)[C@H]2C[C@H]2C1

bond: length (Å)
- C1-C2: 1.521
- C2-C3: 1.530
- C2-N4: 1.464
- N4-C5: 1.441
- C5-O6: 1.399
- O6-C7: 1.424
- C7-C8: 1.520
- C8-C9: 1.558
- C9-C10: 1.531
- C9-C11: 1.530
- C9-C12: 1.532
- C8-C13: 1.521
- C13-C14: 1.509
- C14-C15: 1.502
- C15-C16: 1.517
- C16-N4: 1.458
- C15-C13: 1.515

angle: value (degrees)
- C1-C2-C3: 111.0
- C1-C2-N4: 110.7
- C3-C2-N4: 114.4
- C2-N4-C5: 113.3
- C2-N4-C16: 116.3
- C5-N4-C16: 111.5
- N4-C5-O6: 110.1
- C5-O6-C7: 113.5
- O6-C7-C8: 109.1
- C7-C8-C9: 111.6
- C7-C8-C13: 114.3
- C9-C8-C13: 111.9
- C8-C9-C10: 110.7
- C8-C9-C11: 111.7

## C[P@@](C[Si](C)(C)C)c1c(CN)ccc2c([N+](=O)[O-])nncc12

bond: length (Å)
- C1-P2: 1.840
- P2-C3: 1.836
- C3-Si4: 1.890
- Si4-C5: 1.867
- Si4-C6: 1.866
- Si4-C7: 1.869
- P2-C8: 1.850
- C8:C9: 1.390
- C9-C10: 1.510
- C10-N11: 1.463
- C9:C12: 1.417
- C12:C13: 1.366
- C13:C14: 1.410
- C14:C15: 1.416
- C15-N16: 1.477
- N16=O17: 1.224
- N16-O18: 1.215
- C15:N19: 1.293
- N19:N20: 1.360
- N20:C21: 1.311
- C21:C22: 1.424
- C22:C8: 1.430
- C22:C14: 1.409

angle: value (degrees)
- C1-P2-C3: 103.5
- C1-P2-C8: 103.2
- C3-P2-C8: 104.6
- P2-C3-Si4: 116.2
- C3-Si4-C5: 112.2
- C3-Si4-C6: 106.9
- C3-Si4-C7: 108.5
- C5-Si4-C6: 109.2
- C5-Si4-C7: 110.4
- C6-Si4-C7: 109.6
- P2-C8-C9: 116.6
- P2-C8-C22: 125.8
- C9-C8-C22: 117.4
- C8-C9-C10: 123.0

## CCC(=O)/C=C\C(C)=O

bond: length (Å)
- C1-C2: 1.517
- C2-C3: 1.508
- C3=O4: 1.210
- C3-C5: 1.504
- C5=C6: 1.337
- C6-C7: 1.486
- C7-C8: 1.503
- C7=O9: 1.216

angle: value (degrees)
- C1-C2-C3: 112.5
- C2-C3-O4: 123.4
- C2-C3-C5: 117.6
- O4-C3-C5: 118.8
- C3-C5-C6: 125.2
- C5-C6-C7: 121.9
- C6-C7-C8: 116.7
- C6-C7-O9: 121.1
- C8-C7-O9: 122.2

## CN(C)[C@@H]1CCCCC[C@@H]2NCC[C@@H]21

bond: length (Å)
- C1-N2: 1.457
- N2-C3: 1.455
- N2-C4: 1.478
- C4-C5: 1.537
- C5-C6: 1.528
- C6-C7: 1.526
- C7-C8: 1.525
- C8-C9: 1.532
- C9-C10: 1.534
- C10-N11: 1.475
- N11-C12: 1.476
- C12-C13: 1.548
- C13-C14: 1.535
- C14-C4: 1.533
- C14-C10: 1.555

angle: value (degrees)
- C1-N2-C3: 107.1
- C1-N2-C4: 109.5
- C3-N2-C4: 113.1
- N2-C4-C5: 109.8
- N2-C4-C14: 111.4
- C5-C4-C14: 112.9
- C4-C5-C6: 113.6
- C5-C6-C7: 115.4
- C6-C7-C8: 116.2
- C7-C8-C9: 117.5
- C8-C9-C10: 115.6
- C9-C10-N11: 107.9
- C9-C10-C14: 118.0
- N11-C10-C14: 101.9